Reaction enthalpies from bond strengths (calculated, gas phase, 298.15 K, bond dissociation enthalpies in kcal/mol, from a machine-learned potential, ±0.5 kcal/mol):

[SiH3]CC=COc1ccccc1 + ammonia, N -> NOc1ccccc1 + C=CC[SiH3]
Broken: O-C in [SiH3]CC=COc1ccccc1 80.4, N-H in ammonia, N 107.2
Formed: O-N in NOc1ccccc1 35.7, C-H in C=CC[SiH3] 111.3
ΔH = 187.6 - 147.0 = 40.6 kcal/mol

CC(=O)CNC(=O)C(N)C=O + water, O -> hydroxylamine, NO + CC(=O)CNC(=O)CC=O
Broken: N-C in CC(=O)CNC(=O)C(N)C=O 79.8, O-H in water, O 118.6
Formed: N-O in hydroxylamine, NO 63.6, C-H in CC(=O)CNC(=O)CC=O 90.0
ΔH = 198.4 - 153.6 = 44.8 kcal/mol

CSC1C=CCOO1 + hydrogen chloride, Cl -> chloromethane, CCl + SC1C=CCOO1
Broken: C-S in CSC1C=CCOO1 74.6, Cl-H in hydrogen chloride, Cl 103.0
Formed: C-Cl in chloromethane, CCl 83.6, S-H in SC1C=CCOO1 87.8
ΔH = 177.6 - 171.4 = 6.2 kcal/mol